# Conformers (computed, gas phase, atoms numbered as in the SMILES, hydrogens last, ±0.4 kJ/mol)

## C[C@@H](c1ccc(CSc2nn[nH]n2)nc1)[C@@H]1CC[C@@H]2CCN[C@@H]21

conformer	shape	energy above the lowest (kJ/mol)
1	C1-C2-C3-C4 59°; C5-C6-C7-S8 106°; C6-C7-S8-C9 -81°; C7-S8-C9-N10 173°; C1-C2-C16-C17 -180°	0.0
2	C1-C2-C3-C4 -119°; C5-C6-C7-S8 -101°; C6-C7-S8-C9 81°; C7-S8-C9-N10 13°; C1-C2-C16-C17 177°	1.6
3	C1-C2-C3-C4 -122°; C5-C6-C7-S8 88°; C6-C7-S8-C9 -174°; C7-S8-C9-N10 1°; C1-C2-C16-C17 -179°	3.3
4	C1-C2-C3-C4 58°; C5-C6-C7-S8 -103°; C6-C7-S8-C9 81°; C7-S8-C9-N10 10°; C1-C2-C16-C17 176°	4.9
5	C1-C2-C3-C4 -122°; C5-C6-C7-S8 65°; C6-C7-S8-C9 62°; C7-S8-C9-N10 60°; C1-C2-C16-C17 -180°	6.9

## C[C@@H](c1ccc(CSc2nn[nH]n2)nc1)[C@@H]1CC[C@H]2CCN[C@H]21

conformer	shape	energy above the lowest (kJ/mol)
1	C1-C2-C3-C4 61°; C5-C6-C7-S8 105°; C6-C7-S8-C9 -77°; C7-S8-C9-N10 -15°; C1-C2-C16-C17 178°	0.0
2	C1-C2-C3-C4 67°; C5-C6-C7-S8 90°; C6-C7-S8-C9 -180°; C7-S8-C9-N10 -178°; C1-C2-C16-C17 179°	5.5
3	C1-C2-C3-C4 64°; C5-C6-C7-S8 107°; C6-C7-S8-C9 -81°; C7-S8-C9-N10 174°; C1-C2-C16-C17 -171°	6.2
4	C1-C2-C3-C4 63°; C5-C6-C7-S8 -84°; C6-C7-S8-C9 -66°; C7-S8-C9-N10 -67°; C1-C2-C16-C17 178°	6.5
5	C1-C2-C3-C4 61°; C5-C6-C7-S8 96°; C6-C7-S8-C9 75°; C7-S8-C9-N10 54°; C1-C2-C16-C17 178°	8.5